## Calculated proton affinities (isolated molecules, 298.15 K, ±0.6 kcal/mol)

### CC(=O)CCC(=O)OC(C)CC(C)(C)C

ion formed,atom,proton affinity (kcal/mol)
CC(=O)CCC(=[OH+])OC(C)CC(C)(C)C,O,216.7

### O=C(CC(=O)C1CC1)c1ccc(Cl)cc1

ion formed,atom,proton affinity (kcal/mol)
O=C(CC(=[OH+])c1ccc(Cl)cc1)C1CC1,O,216.5
O=C(CC(=[OH+])C1CC1)c1ccc(Cl)cc1,O,216.4

### COc1ccc(-c2cccc(OC(C)=O)c2)cc1

ion formed,atom,proton affinity (kcal/mol)
COc1ccc(-c2cccc(OC(C)=[OH+])c2)cc1,O,203.7
C[OH+]c1ccc(-c2cccc(OC(C)=O)c2)cc1,O,189.9
COc1ccc(-c2cccc([OH+]C(C)=O)c2)cc1,O,184.8

### C=CCCC(=O)Oc1ccccc1

ion formed,atom,proton affinity (kcal/mol)
C=CCCC(=[OH+])Oc1ccccc1,O,206.3

### COCC1CN1C1CCC1

ion formed,atom,proton affinity (kcal/mol)
COCC1C[NH+]1C1CCC1,N,235.1

### OCc1cocc1-c1ccccc1

ion formed,atom,proton affinity (kcal/mol)
[OH2+]Cc1cocc1-c1ccccc1,O,195.5